Enthalpies of isomers of C11H14O4S (calculated, isolated molecules, 298.15 K, ±0.3 kcal/mol)

isomer,relative enthalpy (kcal/mol)
COc1ccc(/C=C(/O)CS(C)(=O)=O)cc1,2.1
COc1ccc(/C=C(\O)CS(C)(=O)=O)cc1,0.0